Geometry (computed, isolated molecules, Å, at the energy minimum)

**N#Cc1cc(=O)[nH]c(=O)[nH]1, C5H3N3O2**

13
C5H3N3O2
N 0.574 0.895 3.469
C 0.391 0.555 2.378
C 0.163 0.168 1.016
C 0.003 -1.119 0.655
C -0.228 -1.442 -0.750
O -0.386 -2.558 -1.189
N -0.256 -0.328 -1.590
C -0.097 0.999 -1.249
O -0.139 1.906 -2.042
N 0.119 1.197 0.103
H 0.039 -1.920 1.373
H -0.415 -0.508 -2.570
H 0.234 2.153 0.395

Rotational constants (GHz): 2.038, 1.157, 0.738

**COC/C(O)=C/C(=O)CC(N)=O, C7H11NO4**

23
C7H11NO4
C -0.958 3.679 1.763
O -0.569 2.406 1.293
C -1.680 1.636 0.933
C -1.242 0.307 0.409
O -2.265 -0.462 0.077
C 0.058 -0.073 0.281
C 0.376 -1.370 -0.246
O -0.508 -2.174 -0.598
C 1.829 -1.765 -0.359
C 2.279 -2.186 -1.756
N 1.465 -3.064 -2.386
O 3.329 -1.785 -2.218
H -0.051 4.211 2.031
H -1.490 4.237 0.987
H -1.601 3.593 2.642
H -2.275 2.129 0.154
H -2.345 1.465 1.790
H -1.867 -1.305 -0.263
H 0.834 0.614 0.571
H 1.978 -2.622 0.302
H 2.485 -0.962 -0.040
H 0.536 -3.214 -2.029
H 1.686 -3.294 -3.338

Rotational constants (GHz): 1.857, 0.393, 0.338

**COC/C(O)=C\C(=O)CC(N)=O, C7H11NO4**

23
C7H11NO4
C -3.944 0.279 0.778
O -2.959 -0.734 0.733
C -1.717 -0.246 0.272
C -0.745 -1.396 0.324
O -1.245 -2.549 0.771
C 0.557 -1.331 -0.037
C 1.163 -0.111 -0.526
O 0.542 0.946 -0.643
C 2.624 -0.196 -0.929
C 3.527 0.914 -0.405
N 3.030 2.168 -0.519
O 4.637 0.662 0.025
H -4.127 0.685 -0.218
H -3.633 1.088 1.443
H -4.853 -0.175 1.159
H -1.356 0.576 0.895
H -1.792 0.137 -0.749
H -2.179 -2.388 0.980
H 1.156 -2.225 0.052
H 3.069 -1.139 -0.627
H 2.648 -0.144 -2.021
H 3.557 2.905 -0.086
H 2.039 2.273 -0.671

Rotational constants (GHz): 2.156, 0.379, 0.334

**O[C@H](/C=C\F)[C@@H]1CO1, C5H7FO2**

15
C5H7FO2
O 0.876 -1.204 1.027
C -0.139 -0.302 0.636
C -0.918 -0.936 -0.469
C -2.237 -0.907 -0.580
F -3.013 -0.298 0.333
C 0.468 1.004 0.167
C 1.757 1.036 -0.512
O 1.643 1.398 0.877
H 1.508 -0.687 1.539
H -0.802 -0.084 1.477
H -0.359 -1.442 -1.243
H -2.811 -1.350 -1.379
H -0.241 1.805 -0.013
H 2.279 0.106 -0.690
H 1.990 1.862 -1.170

Rotational constants (GHz): 4.197, 1.150, 1.071

**C#CCCC[C@H](Cl)[S@](C)=O, C7H11ClOS**

21
C7H11ClOS
C -1.562 -1.828 2.529
C -1.854 -0.805 1.961
C -2.184 0.423 1.240
C -1.624 0.432 -0.185
C -0.103 0.375 -0.199
C 0.459 0.361 -1.602
Cl 0.210 -1.194 -2.431
S 2.240 0.789 -1.698
C 2.870 -0.461 -0.574
O 2.352 2.087 -0.991
H -1.318 -2.725 3.040
H -1.792 1.278 1.795
H -3.268 0.535 1.209
H -2.031 -0.417 -0.736
H -1.961 1.341 -0.686
H 0.234 -0.510 0.341
H 0.310 1.257 0.299
H -0.006 1.126 -2.223
H 2.493 -0.259 0.425
H 3.952 -0.354 -0.591
H 2.585 -1.451 -0.922

Rotational constants (GHz): 1.357, 0.526, 0.481